Geometry, computed (isolated molecules, Å, at the energy minimum)

25
C7H14N2O2
C -0.7255 1.2922 0.3872
H 0.2404 -0.2644 -2.3953
N 1.7271 -0.8091 0.5735
C -0.7245 -0.2300 0.2484
O 1.8122 0.0616 1.4303
N -1.2196 -2.3651 1.3598
C 0.5502 -0.8005 -0.3707
H -0.2785 3.0612 -0.7609
H -1.7273 1.6115 0.6816
C 1.0329 1.4677 -1.4008
H -0.3346 -0.7338 2.2969
C -1.1078 -0.9205 1.5525
H -0.0445 1.5826 1.1865
H -1.4934 -0.4881 -0.4929
H 1.3155 1.9610 -2.3311
H -1.2107 -2.8472 2.2470
O 2.5617 -1.6805 0.3892
H -1.0712 1.7925 -1.6789
H 1.9363 -0.4315 -1.9692
H -2.0277 -0.4565 1.9253
H 1.8044 1.7070 -0.6653
H -2.0942 -2.5979 0.9087
C -0.3155 1.9818 -0.9098
C 0.9801 -0.0390 -1.6231
H 0.4142 -1.8549 -0.5890
SMILES: NC[C@H]1CCCC[C@H]1[N+](=O)[O-]

29
C12H14N2O
H 4.4785 -1.1630 1.7942
H 3.5898 -2.6046 1.3921
H -3.1879 2.3223 -0.3378
N -2.3611 1.2042 -4.6742
C 0.8654 0.1218 0.9740
C -1.5737 0.6150 0.9164
H -2.6856 2.1111 -4.9636
C 1.7812 -1.0006 2.8180
C -1.7483 0.7414 -0.5310
H -0.5163 0.1797 2.6604
C -0.4519 0.2776 1.5848
O 3.1751 -2.0170 4.4292
H -0.7617 -0.5650 -3.5144
H -2.4576 0.8268 1.5087
C 3.0428 -1.7248 3.2608
C -2.6414 1.6962 -1.0311
H 0.9704 -1.7363 2.8619
H -1.6150 0.8693 -5.2595
C -2.1341 1.0740 -3.3079
H 1.5660 -0.2461 3.5786
C -2.8256 1.8719 -2.3919
H 0.9937 0.5449 -0.0188
H -3.5147 2.6246 -2.7522
H 4.8439 -2.6814 2.6698
C -1.2733 0.0882 -2.8195
C -1.0860 -0.0735 -1.4560
C 4.0643 -2.0762 2.2186
H -0.4407 -0.8667 -1.1054
N 1.9040 -0.4138 1.4961
SMILES: CC(=O)C/N=C\C=C/c1ccc(N)cc1